Electron affinities of radicals (computed, isolated molecules, 298.15 K, from a machine-learned potential, ±0.6 kcal/mol)

radical: anion | electron affinity (kcal/mol)
[CH2]C(=O)NC(O)C(=O)OCC(C)C: [CH2-]C(=O)NC(O)C(=O)OCC(C)C | 47.7
CC(=O)[N]C(O)C(=O)OCC(C)C: CC(=O)[N-]C(O)C(=O)OCC(C)C | 75.9
CC(=O)N[C](O)C(=O)OCC(C)C: CC(=O)N[C-](O)C(=O)OCC(C)C | 32.8
CC(=O)NC([O])C(=O)OCC(C)C: CC(=O)NC([O-])C(=O)OCC(C)C | 68.7
[CH2]C(=O)NC(O)C(=O)OCC1CC1: [CH2-]C(=O)NC(O)C(=O)OCC1CC1 | 46.7
CC(=O)[N]C(O)C(=O)OCC1CC1: CC(=O)[N-]C(O)C(=O)OCC1CC1 | 74.9
CC(=O)N[C](O)C(=O)OCC1CC1: CC(=O)N[C-](O)C(=O)OCC1CC1 | 33.2
CC(=O)NC([O])C(=O)OCC1CC1: CC(=O)NC([O-])C(=O)OCC1CC1 | 68.9
[CH2]C(=O)NC(O)C(=O)OCCc1ccccc1: [CH2-]C(=O)NC(O)C(=O)OCCc1ccccc1 | 51.1
CC(=O)[N]C(O)C(=O)OCCc1ccccc1: CC(=O)[N-]C(O)C(=O)OCCc1ccccc1 | 75.5
CC(=O)N[C](O)C(=O)OCCc1ccccc1: CC(=O)N[C-](O)C(=O)OCCc1ccccc1 | 32.6
CC(=O)NC([O])C(=O)OCCc1ccccc1: CC(=O)NC([O-])C(=O)OCCc1ccccc1 | 73.1